Conformers, calculated (isolated molecules, atoms numbered as in the SMILES, hydrogens last, ±0.004 eV):

CS(=O)(=O)[C@H]1CC[C@H]2C[C@H]2C1:

conformer	shape	energy above the lowest (eV)
1	C1-S2-C5-C6 178°	0.000
2	C1-S2-C5-C6 66°	0.012
3	C1-S2-C5-C6 -57°	0.015
4	C1-S2-C5-C6 64°	0.104
5	C1-S2-C5-C6 178°	0.107

CS(=O)(=O)[C@H]1CC[C@H]2C[C@@H]2C1:

conformer	shape	energy above the lowest (eV)
1	C1-S2-C5-C6 175°	0.000
2	C1-S2-C5-C6 61°	0.010
3	C1-S2-C5-C6 -62°	0.026

CS(=O)(=O)[C@H]1CC[C@@H]2C[C@@H]2C1:

conformer	shape	energy above the lowest (eV)
1	C1-S2-C5-C6 178°	0.000
2	C1-S2-C5-C6 158°	0.052
3	C1-S2-C5-C6 -86°	0.064
4	C1-S2-C5-C6 58°	0.095
5	C1-S2-C5-C6 63°	0.100